Reaction energies (calculated, gas phase, 298.15 K, ±0.02 to 0.04 eV):

| reaction | ΔH (eV) | Gibbs energy of reaction (eV) | log10 K |
| --- | --- | --- | --- |
| C[Si](C)(C)COP(=O)(O)O + chlorine (ClCl) = C[Si](C)(CCl)COP(=O)(O)O + hydrogen chloride (Cl) | -1.162 | -1.069 | 18.1 |
| C[Si](C)(C)COP(=O)(O)O + water (O) = C[Si](C)(C)CO + phosphoric acid (O=P(O)(O)O) | 0.195 | 0.138 | -2.3 |
| C[Si](C)(C)COP(=O)(O)O + chlorine (ClCl) = C[Si](C)(C)C(Cl)OP(=O)(O)O + hydrogen chloride (Cl) | -1.359 | -1.301 | 22.0 |
| FC1COO1 + chlorine (ClCl) = FC1OOC1Cl + hydrogen chloride (Cl) | -1.286 | -1.265 | 21.4 |
| FC1COO1 + chlorine (ClCl) = FC1(Cl)COO1 + hydrogen chloride (Cl) | -1.283 | -1.272 | 21.5 |
| Cc1c[nH]nc1B(O)O + nitric acid (O[N+](=O)[O-]) = Cc1c(B(O)O)n[nH]c1[N+](=O)[O-] + water (O) | -1.194 | -1.121 | 19.0 |
| Cc1c[nH]nc1B(O)O + chlorine (ClCl) = Cc1c(B(O)O)n[nH]c1Cl + hydrogen chloride (Cl) | -1.174 | -1.164 | 19.7 |
| Cc1c[nH]nc1B(O)O + chlorine (ClCl) = OB(O)c1n[nH]cc1CCl + hydrogen chloride (Cl) | -1.192 | -1.156 | 19.5 |
| O=C(NCO)c1cccc(F)c1 + chlorine (ClCl) = O=C(NCO)c1cc(F)ccc1Cl + hydrogen chloride (Cl) | -1.115 | -1.087 | 18.4 |
| O=C(NCO)c1cccc(F)c1 + chlorine (ClCl) = O=C(NC(O)Cl)c1cccc(F)c1 + hydrogen chloride (Cl) | -1.340 | -1.294 | 21.9 |
| O=C(NCO)c1cccc(F)c1 = O=CNC(=O)c1cccc(F)c1 + hydrogen ([H][H]) | 0.480 | 0.099 | -1.7 |
| O=C(NCO)c1cccc(F)c1 + nitric acid (O[N+](=O)[O-]) = O=C(NCO)c1cc(F)ccc1[N+](=O)[O-] + water (O) | -1.027 | -0.971 | 16.4 |
| O=C(NCO)c1cccc(F)c1 + water (O) = NCO + O=C(O)c1cccc(F)c1 | 0.238 | 0.165 | -2.8 |
| O=C(NCO)c1cccc(F)c1 + methane (C) = Cc1cccc(F)c1 + O=CNCO | 0.364 | 0.231 | -3.9 |
| O=C(NCO)c1cccc(F)c1 + nitric acid (O[N+](=O)[O-]) = O=C(NCO)c1cc(F)cc([N+](=O)[O-])c1 + water (O) | -1.224 | -1.164 | 19.7 |
| O=C(NCO)c1cccc(F)c1 + chlorine (ClCl) = O=C(NCO)c1ccc(Cl)c(F)c1 + hydrogen chloride (Cl) | -1.142 | -1.118 | 18.9 |
| CC(C)(C)c1cccc(C(=O)NCN)c1 + methane (C) = isobutane (CC(C)C) + Cc1cccc(C(=O)NCN)c1 | 0.140 | 0.004 | -0.1 |
| CC(C)(C)c1cccc(C(=O)NCN)c1 + chlorine (ClCl) = CC(C)(CCl)c1cccc(C(=O)NCN)c1 + hydrogen chloride (Cl) | -1.231 | -1.196 | 20.2 |
| CC(C)(C)c1cccc(C(=O)NCN)c1 + chlorine (ClCl) = CC(C)(C)c1cc(C(=O)NCN)ccc1Cl + hydrogen chloride (Cl) | -1.113 | -1.076 | 18.2 |
| CC(C)(C)c1cccc(C(=O)NCN)c1 + nitric acid (O[N+](=O)[O-]) = CC(C)(C)c1cc(C(=O)NCN)cc([N+](=O)[O-])c1 + water (O) | -1.338 | -1.278 | 21.6 |
| CC(C)(C)c1cccc(C(=O)NCN)c1 + nitric acid (O[N+](=O)[O-]) = CC(C)(C)c1cc(C(=O)NCN)ccc1[N+](=O)[O-] + water (O) | -0.999 | -0.935 | 15.8 |
| CC(C)(C)c1cccc(C(=O)NCN)c1 + chlorine (ClCl) = CC(C)(C)c1cc(Cl)cc(C(=O)NCN)c1 + hydrogen chloride (Cl) | -1.279 | -1.258 | 21.3 |
| CC(C)(C)c1cccc(C(=O)NCN)c1 + chlorine (ClCl) = CC(C)(C)c1cccc(C(=O)NC(N)Cl)c1 + hydrogen chloride (Cl) | -1.350 | -1.324 | 22.4 |
| CC(C)(C)c1cccc(C(=O)NCN)c1 + water (O) = CC(C)(C)c1cccc(C(=O)O)c1 + NCN | 0.249 | 0.201 | -3.4 |
| CC(C)(C)C(C)(C)CC(F)(F)F + methane (C) = CC(C)C(C)(C)C + CCC(F)(F)F | -0.048 | -0.223 | 3.8 |
| CC(C)(C)C(C)(C)CC(F)(F)F + chlorine (ClCl) = CC(C)(C)C(C)(C)C(Cl)C(F)(F)F + hydrogen chloride (Cl) | -0.917 | -0.861 | 14.6 |
| CC(C)(C)C(C)(C)CC(F)(F)F + chlorine (ClCl) = CC(C)(C)C(C)(CCl)CC(F)(F)F + hydrogen chloride (Cl) | -1.164 | -1.125 | 19.0 |
| CC(=O)NCNC(=O)C(N)[N+](=O)[O-] + methane (C) = ethane (CC) + NC(C(=O)NCNC=O)[N+](=O)[O-] | 0.430 | 0.406 | -6.9 |
| CC(=O)NCNC(=O)C(N)[N+](=O)[O-] + 3 hydrogen ([H][H]) = CC(=O)NCNC(=O)C(N)N + 2 water (O) | -4.688 | -4.554 | 77.0 |
| CC(=O)NCNC(=O)C(N)[N+](=O)[O-] + water (O) = acetic acid (CC(=O)O) + NCNC(=O)C(N)[N+](=O)[O-] | 0.222 | 0.140 | -2.4 |
| CC(=O)NCNC(=O)C(N)[N+](=O)[O-] + chlorine (ClCl) = CC(=O)NCNC(=O)C(N)(Cl)[N+](=O)[O-] + hydrogen chloride (Cl) | -1.120 | -1.092 | 18.5 |
| CC(=O)NCNC(=O)C(N)[N+](=O)[O-] + chlorine (ClCl) = CC(=O)NC(Cl)NC(=O)C(N)[N+](=O)[O-] + hydrogen chloride (Cl) | -1.164 | -1.139 | 19.2 |
| O=C(C=COC(F)(F)F)Cc1ccncc1 + chlorine (ClCl) = O=C(C=COC(F)(F)F)C(Cl)c1ccncc1 + hydrogen chloride (Cl) | -1.143 | -1.106 | 18.7 |
| O=C(C=COC(F)(F)F)Cc1ccncc1 + 1,3-butadiene (C=CC=C) = O=C(Cc1ccncc1)C1CC=CCC1OC(F)(F)F | -1.812 | -1.144 | 19.3 |
| O=C(C=COC(F)(F)F)Cc1ccncc1 + chlorine (ClCl) = O=C(C=COC(F)(F)F)Cc1ccncc1Cl + hydrogen chloride (Cl) | -1.263 | -1.200 | 20.3 |
| O=C(C=COC(F)(F)F)Cc1ccncc1 + hydrogen bromide (Br) = O=C(Cc1ccncc1)CC(Br)OC(F)(F)F | -0.604 | -0.096 | 1.6 |
| O=C(C=COC(F)(F)F)Cc1ccncc1 + nitric acid (O[N+](=O)[O-]) = O=C(C=COC(F)(F)F)Cc1ccnc([N+](=O)[O-])c1 + water (O) | -1.226 | -1.147 | 19.4 |
| O=C(C=COC(F)(F)F)Cc1ccncc1 + water (O) = O=C(Cc1ccncc1)CC(O)OC(F)(F)F | -0.733 | -0.199 | 3.4 |
| O=C(C=COC(F)(F)F)Cc1ccncc1 + methylamine (CN) = CN=C(C=COC(F)(F)F)Cc1ccncc1 + water (O) | -0.069 | -0.001 | 0.0 |
| O=C(C=COC(F)(F)F)Cc1ccncc1 + bromine (BrBr) = O=C(Cc1ccncc1)C(Br)C(Br)OC(F)(F)F | -0.923 | -0.392 | 6.6 |